Calculated molecules in contact (gas phase, best geometry found, against the relaxed molecules far apart, machine-learned potential, ±0.4 kJ/mol)

pair: binding energy (kJ/mol)
C/C=C/C(N)=O with formaldehyde (C=O): 33.8

17
C/C=C/C(N)=O and C=O, binding energy 33.8 kJ/mol
C 2.4804 0.8648 -2.2941
C 1.6682 0.4125 -1.1289
C 0.3370 0.4450 -1.0722
C -0.3822 -0.0334 0.1377
N -1.7303 0.0495 0.0675
O 0.1979 -0.4708 1.1235
H 1.8524 1.2425 -3.0984
H 3.0831 0.0426 -2.6816
H 3.1741 1.6511 -1.9952
H 2.1881 0.0263 -0.2593
H -0.2463 0.8174 -1.9068
H -2.2875 -0.2621 0.8529
H -2.1791 0.4091 -0.7519
C -2.0195 -1.3048 3.2634
O -2.9572 -0.9622 2.5758
H -0.9888 -1.2035 2.9026
H -2.1903 -1.7240 4.2650